## Conformers of O=C(O)[C@@H](CCF)B(O)O (calculated, isolated molecules, atoms numbered as in the SMILES, hydrogens last, from a machine-learned potential, ±0.4 kJ/mol)

conformer: shape | energy above the lowest (kJ/mol)
1: O1-C2-O3-H11 0°; O1-C2-C4-C5 -13°; C2-C4-C5-C6 -67°; C4-C5-C6-F7 -59°; C2-C4-B8-O9 39° | 0.0
2: O1-C2-O3-H11 0°; O1-C2-C4-C5 -161°; C2-C4-C5-C6 69°; C4-C5-C6-F7 179°; C2-C4-B8-O9 18°; hydrogen bond O9-H···O1 1.89 Å | 2.5
3: O1-C2-O3-H11 -4°; O1-C2-C4-C5 124°; C2-C4-C5-C6 -63°; C4-C5-C6-F7 65°; C2-C4-B8-O9 149° | 11.1